Conformers, calculated (gas phase, atoms numbered as in the SMILES, hydrogens last, ±0.1 kcal/mol)

**CC[C@@H]1[C@H](F)[C@@H](CO)NC[C@@H]1NO**

conformer: shape | energy above the lowest (kcal/mol)
- 1: C1-C2-C3-C4 -93°; C4-C6-C7-O8 63°; C6-C7-O8-H24 41°; C10-C11-N12-O13 76°; C11-N12-O13-H30 -129°; C2 on C3 axial; F5 on C4 equatorial; C7 on C6 equatorial; N12 on C11 equatorial; hydrogen bond O8-H···N9 2.26 Å | 0.00
- 2: C1-C2-C3-C4 -96°; C4-C6-C7-O8 -179°; C6-C7-O8-H24 -175°; C10-C11-N12-O13 -174°; C11-N12-O13-H30 -124°; C2 on C3 axial; F5 on C4 equatorial; C7 on C6 equatorial; N12 on C11 equatorial | 1.09
- 3: C1-C2-C3-C4 -94°; C4-C6-C7-O8 64°; C6-C7-O8-H24 178°; C10-C11-N12-O13 -174°; C11-N12-O13-H30 -125°; C2 on C3 axial; F5 on C4 equatorial; C7 on C6 equatorial; N12 on C11 equatorial | 1.26
- 4: C1-C2-C3-C4 -93°; C4-C6-C7-O8 -72°; C6-C7-O8-H24 51°; C10-C11-N12-O13 75°; C11-N12-O13-H30 -128°; C2 on C3 axial; F5 on C4 equatorial; C7 on C6 equatorial; N12 on C11 equatorial | 2.24
- 5: C1-C2-C3-C4 -140°; C4-C6-C7-O8 63°; C6-C7-O8-H24 176°; C10-C11-N12-O13 -42°; C11-N12-O13-H30 -122°; C2 on C3 axial; F5 on C4 equatorial; C7 on C6 equatorial; N12 on C11 equatorial | 2.62

**C=C(/C=C/C=O)OC(F)(F)F**

- 1: C1-C2-C3-C4 180°; C3-C4-C5-O6 180°; C1-C2-O7-C8 0°; C2-O7-C8-F9 180° | 0.00
- 2: C1-C2-C3-C4 -180°; C3-C4-C5-O6 0°; C1-C2-O7-C8 0°; C2-O7-C8-F9 -180° | 1.18
- 3: C1-C2-C3-C4 21°; C3-C4-C5-O6 179°; C1-C2-O7-C8 2°; C2-O7-C8-F9 -62° | 2.63
- 4: C1-C2-C3-C4 23°; C3-C4-C5-O6 179°; C1-C2-O7-C8 -103°; C2-O7-C8-F9 62° | 3.17